Isomers (calculated, gas phase, 298.15 K, ±0.8 kJ/mol):

C5H9NO3:

| isomer | enthalpy above the lowest of these (kJ/mol) |
| --- | --- |
| CO[C@@H]1C[C@@H](N)C(=O)O1 | 0.0 |
| CO[C@@H]1C[C@H](N)C(=O)O1 | 5.0 |

C6H7ClO3:

| isomer | enthalpy above the lowest of these (kJ/mol) |
| --- | --- |
| CC(=O)[C@@H]1COC(=O)[C@@H]1Cl | 0.0 |
| CC(=O)[C@@H]1COC(=O)[C@H]1Cl | 0.1 |